**Calculated bond dissociation enthalpy by substituent (isolated molecules, 298.15 K, ±2 kJ/mol)**

substituent	molecule	product	bond dissociation enthalpy (kJ/mol)
propynyl	CC#CCC(C)OC(=O)CCOC	CC#C[CH]C(C)OC(=O)CCOC + [H]	375
phenyl	COCCC(=O)OC(C)Cc1ccccc1	COCCC(=O)OC(C)[CH]c1ccccc1 + [H]	378
methoxycarbonyl	COCCC(=O)OC(C)CC(=O)OC	COCCC(=O)OC(C)[CH]C(=O)OC + [H]	402
2-hydroxyethyl	COCCC(=O)OC(C)CCCO	COCCC(=O)OC(C)[CH]CCO + [H]	413
chloromethyl	COCCC(=O)OC(C)CCCl	COCCC(=O)OC(C)[CH]CCl + [H]	418
methylsulfonyl	COCCC(=O)OC(C)CS(C)(=O)=O	COCCC(=O)OC(C)[CH]S(C)(=O)=O + [H]	424
difluoromethyl	COCCC(=O)OC(C)CC(F)F	COCCC(=O)OC(C)[CH]C(F)F + [H]	428
H	COCCC(=O)OC(C)C	[CH2]C(C)OC(=O)CCOC + [H]	431

substituent	molecule	product	bond dissociation enthalpy (kJ/mol)
acetyl	CC(=O)COC(=O)OC[Si](C)(C)C	[CH2]C(C)=O + C[Si](C)(C)COC([O])=O	343
mercapto	C[Si](C)(C)COC(=O)OCS	C[Si](C)(C)COC([O])=O + [CH2]S	347
methylsulfinyl	CS(=O)COC(=O)OC[Si](C)(C)C	[CH2]S(C)=O + C[Si](C)(C)COC([O])=O	360
H	COC(=O)OC[Si](C)(C)C	[CH3] + C[Si](C)(C)COC([O])=O	364
trifluoromethyl	C[Si](C)(C)COC(=O)OCC(F)(F)F	C[Si](C)(C)COC([O])=O + [CH2]C(F)(F)F	364
propargyl	C#CCCOC(=O)OC[Si](C)(C)C	C#CC[CH2] + C[Si](C)(C)COC([O])=O	375
acetoxy	CC(=O)OCOC(=O)OC[Si](C)(C)C	[CH2]OC(C)=O + C[Si](C)(C)COC([O])=O	375

substituent	molecule	product	bond dissociation enthalpy (kJ/mol)
hydroxymethyl	[N-]=[N+]=NCC(O)CCO	[N-]=[N+]=NC[C](O)CCO + [H]	385
carbamoyl	[N-]=[N+]=NCC(O)CC(N)=O	[N-]=[N+]=NC[C](O)CC(N)=O + [H]	386
acetamido	CC(=O)NCC(O)CN=[N+]=[N-]	CC(=O)NC[C](O)CN=[N+]=[N-] + [H]	390
benzyl	[N-]=[N+]=NCC(O)CCc1ccccc1	[N-]=[N+]=NC[C](O)CCc1ccccc1 + [H]	391
nitro	[N-]=[N+]=NCC(O)C[N+](=O)[O-]	[N-]=[N+]=NC[C](O)C[N+](=O)[O-] + [H]	392
ethynyl	C#CCC(O)CN=[N+]=[N-]	C#CC[C](O)CN=[N+]=[N-] + [H]	395
H	CC(O)CN=[N+]=[N-]	C[C](O)CN=[N+]=[N-] + [H]	395
methyl	CCC(O)CN=[N+]=[N-]	CC[C](O)CN=[N+]=[N-] + [H]	397